**Conformers of CCO[C@@H]1SC[C@@H](NC(=O)[C@H](C)Oc2nonc2O)[C@@H]1C, calculated (isolated molecules, atoms numbered as in the SMILES, hydrogens last, ±0.1 kcal/mol)**

conformer: shape | energy above the lowest (kcal/mol)
- 1: C1-C2-O3-C4 -180°; C2-O3-C4-S5 -70°; C6-C7-N8-C9 65°; C7-N8-C9-O10 -2°; N8-C9-C11-C12 120° | 0.00
- 2: C1-C2-O3-C4 -76°; C2-O3-C4-S5 -69°; C6-C7-N8-C9 -121°; C7-N8-C9-O10 1°; N8-C9-C11-C12 121° | 1.06
- 3: C1-C2-O3-C4 -178°; C2-O3-C4-S5 -71°; C6-C7-N8-C9 -166°; C7-N8-C9-O10 11°; N8-C9-C11-C12 159° | 2.41
- 4: C1-C2-O3-C4 -70°; C2-O3-C4-S5 -66°; C6-C7-N8-C9 66°; C7-N8-C9-O10 -2°; N8-C9-C11-C12 -97°; hydrogen bond O19-H···O10 1.68 Å | 2.56
- 5: C1-C2-O3-C4 -165°; C2-O3-C4-S5 56°; C6-C7-N8-C9 63°; C7-N8-C9-O10 -1°; N8-C9-C11-C12 119° | 4.08